Vibrations, calculated (gas phase, harmonic):

OC/C=C\c1ccncc1, C8H9NO

Vibrational wavenumbers, cm⁻¹: 38, 100, 116, 183, 249, 299, 350, 388, 418, 501, 562, 668, 690, 719, 767, 813, 858, 887, 953, 982, 1003, 1006, 1008, 1064, 1074, 1091, 1110, 1205, 1218, 1239, 1244, 1285, 1360, 1370, 1406, 1436, 1452, 1507, 1530, 1596, 1644, 1694, 3041, 3089, 3152, 3171, 3174, 3175, 3194, 3205, 3842
Zero-point energy: 97.4 kcal/mol
Entropy at 298.15 K (vibrations below 60 cm^-1 counted as 60): 393.2 J/(mol K)
Rotational constants (GHz): 3.155, 0.713, 0.637

OCC/C=C\C(F)(F)F, C5H7F3O

Vibrational wavenumbers, cm⁻¹: 20, 53, 107, 164, 188, 250, 302, 346, 442, 492, 513, 558, 620, 712, 746, 833, 850, 928, 1004, 1056, 1084, 1107, 1159, 1170, 1230, 1252, 1265, 1297, 1322, 1367, 1447, 1454, 1488, 1532, 1718, 3018, 3049, 3067, 3129, 3185, 3216, 3865
Zero-point energy: 75.2 kcal/mol
Entropy at 298.15 K (vibrations below 60 cm^-1 counted as 60): 402.3 J/(mol K)
Rotational constants (GHz): 3.747, 0.774, 0.755

OCC/C=C/C(F)F, C5H8F2O

Vibrational wavenumbers, cm⁻¹: 36, 78, 106, 150, 225, 300, 345, 388, 423, 506, 537, 609, 826, 879, 923, 997, 1013, 1072, 1086, 1096, 1146, 1177, 1212, 1229, 1302, 1327, 1359, 1374, 1384, 1426, 1434, 1482, 1520, 1732, 3009, 3044, 3100, 3103, 3116, 3133, 3178, 3817
Zero-point energy: 80.3 kcal/mol
Entropy at 298.15 K (vibrations below 60 cm^-1 counted as 60): 389.6 J/(mol K)
Rotational constants (GHz): 4.352, 0.857, 0.753

OCC/C=C/C1CC1, C7H12O

Vibrational wavenumbers, cm⁻¹: 43, 76, 118, 153, 197, 307, 352, 382, 406, 524, 554, 781, 784, 825, 854, 878, 917, 933, 994, 1000, 1036, 1051, 1081, 1097, 1115, 1136, 1150, 1204, 1212, 1226, 1234, 1318, 1338, 1369, 1380, 1413, 1433, 1472, 1480, 1516, 1521, 1716, 3003, 3036, 3091, 3105, 3129, 3141, 3147, 3153, 3158, 3235, 3248, 3799
Zero-point energy: 111.3 kcal/mol
Entropy at 298.15 K (vibrations below 60 cm^-1 counted as 60): 389.6 J/(mol K)
Rotational constants (GHz): 5.404, 0.849, 0.819